# Computed reaction enthalpies from bond strengths (isolated molecules, 298.15 K, bond dissociation enthalpies in kJ/mol, ±2 kJ/mol)

O=[N+]([O-])C1=CCCC1 + O -> O=[N+]([O-])C1=C(O)CCC1 + [H][H]; broken C-H in O=[N+]([O-])C1=CCCC1 488.5, O-H in O 496.4; formed C-O in O=[N+]([O-])C1=C(O)CCC1 522.3, H-H in [H][H] 435.4; ΔH 984.9 - 957.7 = 27.2 kJ/mol